Enthalpies of isomers (calculated, gas phase, 298.15 K, from a machine-learned potential, ±1 kJ/mol)

C6H12ClF2N3

isomer,ΔH relative to the lowest isomer listed (kJ/mol)
C[C@@]1(N)N[C@@H](Cl)CCN1C(F)F,0
C[C@@]1(N)N[C@H](Cl)CCN1C(F)F,14

C12H9FO

isomer,ΔH relative to the lowest isomer listed (kJ/mol)
C#C/C=C/C(=O)Cc1ccc(F)cc1,0
C#C/C=C\C(=O)Cc1ccc(F)cc1,9

C11H9F2N

isomer,ΔH relative to the lowest isomer listed (kJ/mol)
C/C(=C/c1ccc(C#N)cc1)C(F)F,0
C/C(=C\c1ccc(C#N)cc1)C(F)F,2

C7H8O4

isomer,ΔH relative to the lowest isomer listed (kJ/mol)
COC(=O)/C=C\C(C=O)C=O,0
COC(=O)/C=C/C(C=O)C=O,8

C13H12ClF3O

isomer,ΔH relative to the lowest isomer listed (kJ/mol)
FC(F)(F)O[C@@H]1CCC=C[C@H]1c1ccc(Cl)cc1,0
FC(F)(F)O[C@@H]1CCC=C[C@@H]1c1ccc(Cl)cc1,5

C6H9NO

isomer,ΔH relative to the lowest isomer listed (kJ/mol)
C=C(C)[C@@H]1CNC1=O,0
C=CN[C@@H](C=C)C=O,80